**Computed tautomers (isolated molecules, 298.15 K, ±3 kJ/mol)**

| tautomer A | tautomer B | ΔH (A to B) (kJ/mol) | ΔG (A to B) (kJ/mol) |
| --- | --- | --- | --- |
| C=C(O)NC1=CC1Cc1ccccc1 | CC(=O)NC1=CC1Cc1ccccc1 | -91.9 | -91.1 |
| CC(O)=NC1=CC1Cc1ccccc1 | CC(=O)NC1=CC1Cc1ccccc1 | -46.1 | -47.4 |